Computed proton affinities (gas phase, 298.15 K, from a machine-learned potential, ±0.7 kcal/mol)

**O=C(NC1CCCC(OC(F)(F)F)CC1)c1cc(B(O)O)cnn1**

ion formed,atom,proton affinity (kcal/mol)
O=C(NC1CCCC(OC(F)(F)F)CC1)c1cc(B(O)O)c[nH+]n1,N,221.4
O=C(NC1CCCC(OC(F)(F)F)CC1)c1cc(B(O)O)cn[nH+]1,N,216.3
OB(O)c1cnnc(C(=[OH+])NC2CCCC(OC(F)(F)F)CC2)c1,O,213.3
O=C(NC1CCCC([OH+]C(F)(F)F)CC1)c1cc(B(O)O)cnn1,O,175.1
O=C(NC1CCCC(OC(F)(F)F)CC1)c1cc(B(O)[OH2+])cnn1,O,167.1

**O=C(NC1CCCC1)c1ccccc1**

ion formed,atom,proton affinity (kcal/mol)
[OH+]=C(NC1CCCC1)c1ccccc1,O,221.1

**O=C(NC1CCCC1)c1ccnnc1**

ion formed,atom,proton affinity (kcal/mol)
O=C(NC1CCCC1)c1ccn[nH+]c1,N,221.0
O=C(NC1CCCC1)c1cc[nH+]nc1,N,219.9
[OH+]=C(NC1CCCC1)c1ccnnc1,O,208.0

**O=C(NC1CCCCC1)OC(c1cnno1)c1ncno1**

ion formed,atom,proton affinity (kcal/mol)
[OH+]=C(NC1CCCCC1)OC(c1cnno1)c1ncno1,O,211.2
O=C(NC1CCCCC1)OC(c1cnno1)c1[nH+]cno1,N,208.5
O=C(NC1CCCCC1)OC(c1c[nH+]no1)c1ncno1,N,199.8
O=C(NC1CCCCC1)OC(c1cnno1)c1nc[nH+]o1,N,199.5
O=C(NC1CCCCC1)OC(c1cn[nH+]o1)c1ncno1,N,194.3